Relaxed molecules: calculated positions (Å); atoms in the order of the SMILES, hydrogens last

CP(C)C[C@@H](CC=O)B(O)O

25
CP(C)C[C@@H](CC=O)B(O)O
C 1.964 0.763 2.366
P 0.271 0.404 1.771
C -0.317 2.101 1.416
C 0.648 -0.172 0.063
C -0.610 -0.596 -0.718
C -0.319 -0.657 -2.214
C -0.121 0.685 -2.858
O -0.267 1.746 -2.298
B -1.264 -1.938 -0.178
O -1.382 -2.255 1.140
O -1.756 -2.827 -1.091
H 2.508 1.390 1.657
H 2.509 -0.170 2.510
H 1.913 1.275 3.325
H -1.261 2.063 0.877
H -0.483 2.630 2.355
H 0.405 2.651 0.812
H 1.171 0.631 -0.463
H 1.341 -1.016 0.148
H -1.362 0.194 -0.584
H 0.571 -1.261 -2.425
H -1.128 -1.151 -2.760
H 0.160 0.660 -3.927
H -1.035 -1.570 1.729
H -2.154 -3.585 -0.653

OB(O)CC[C@@H](Br)Oc1ccccc1

26
OB(O)CC[C@@H](Br)Oc1ccccc1
O -0.447 -1.951 -2.517
B -1.091 -0.759 -2.345
O -2.320 -0.866 -1.767
C -0.491 0.616 -2.869
C 0.850 1.012 -2.245
C 0.773 1.213 -0.749
Br -0.316 2.831 -0.344
O 0.199 0.087 -0.210
C 0.227 -0.143 1.147
C -0.424 -1.306 1.547
C -0.443 -1.644 2.890
C 0.180 -0.828 3.832
C 0.820 0.331 3.416
C 0.848 0.688 2.069
H 0.402 -1.860 -2.947
H -2.729 -0.014 -1.617
H -0.346 0.535 -3.951
H -1.199 1.435 -2.722
H 1.595 0.226 -2.405
H 1.242 1.924 -2.695
H 1.736 1.446 -0.301
H -0.903 -1.917 0.795
H -0.948 -2.547 3.203
H 0.160 -1.093 4.879
H 1.299 0.975 4.140
H 1.327 1.607 1.769